**Calculated conformers of CC(=O)N[C@H]1CC[C@]23CCOC[C@@H]2NC[C@H]3[C@@H]1O (gas phase, atoms numbered as in the SMILES, hydrogens last, ±0.4 kJ/mol)**

conformer: shape | relative energy (kJ/mol)
1: C1-C2-N4-C5 -174°; C2-N4-C5-C6 160°; C16-C17-O18-H40 -146°; hydrogen bond O18-H···O3 1.80 Å | 0.0
2: C1-C2-N4-C5 -170°; C2-N4-C5-C6 157°; C16-C17-O18-H40 -143°; hydrogen bond O18-H···O3 1.82 Å | 1.1
3: C1-C2-N4-C5 -173°; C2-N4-C5-C6 157°; C16-C17-O18-H40 -144°; N4 on C5 equatorial; C9 on C8 axial; C13 on C8 equatorial; C15 on C16 equatorial; O18 on C17 equatorial; C7 on C8 axial; C16 on C8 equatorial; N14 on C13 equatorial; hydrogen bond O18-H···O3 1.82 Å | 3.1
4: C1-C2-N4-C5 -174°; C2-N4-C5-C6 158°; C16-C17-O18-H40 -147°; hydrogen bond O18-H···O3 1.81 Å | 3.2
5: C1-C2-N4-C5 176°; C2-N4-C5-C6 -64°; C16-C17-O18-H40 178° | 9.2